# Reaction enthalpies from bond strengths (calculated, isolated molecules, 298.15 K, bond dissociation enthalpies in kJ/mol, from a machine-learned potential, ±3 kJ/mol)

CCCOC(=O)NCCc1ccccc1 + N → Nc1ccccc1 + CCCOC(=O)NCC: ΔH 25 kJ/mol
  broken: C-C in CCCOC(=O)NCCc1ccccc1 439, N-H in N 449
  formed: C-N in Nc1ccccc1 435, C-H in CCCOC(=O)NCC 428